**Bonds broken and formed, calculated (gas phase, 298.15 K, bond dissociation enthalpies in kJ/mol, ±2 kJ/mol)**

C#CC1CCCC(C)C1 + CCl (chloromethane) -> C (methane) + C#CC1CCC(Cl)C(C)C1
Broken: H-C in C#CC1CCCC(C)C1 416, C-Cl in CCl (chloromethane) 350
Formed: H-C in C (methane) 438, C-Cl in C#CC1CCC(Cl)C(C)C1 361
ΔH = 766 - 799 = -33 kJ/mol